Reaction enthalpies from bond strengths, computed (gas phase, 298.15 K, bond dissociation enthalpies in kcal/mol, ±0.5 kcal/mol)

N#Cc1ccc(N)[nH]1 + CCl (chloromethane) -> Cc1ccc(C#N)[nH]1 + NCl: ΔH 19.9 kcal/mol
  broken: C-N in N#Cc1ccc(N)[nH]1 109.8, C-Cl in CCl (chloromethane) 83.6
  formed: C-C in Cc1ccc(C#N)[nH]1 112.2, N-Cl in NCl 61.3

N#Cc1ccc(O)[nH]1 + Cl (hydrogen chloride) -> Oc1ccc(Cl)[nH]1 + C#N (hydrogen cyanide): ΔH 17.7 kcal/mol
  broken: C-C in N#Cc1ccc(O)[nH]1 142.7, Cl-H in Cl (hydrogen chloride) 103.0
  formed: C-Cl in Oc1ccc(Cl)[nH]1 101.7, C-H in C#N (hydrogen cyanide) 126.3